# Conformers (calculated, isolated molecules, atoms numbered as in the SMILES, hydrogens last, ±0.4 kJ/mol)

## CO[C@@H]1CC[C@@H]2CC[C@H](F)[C@@H]2C1

conformer  shape                                                                         ΔE (kJ/mol)
1          C1-O2-C3-C4 -165°; O2 on C3 equatorial; C7 on C6 axial; C9 on C11 equatorial  0.00
2          C1-O2-C3-C4 -76°; O2 on C3 equatorial; C7 on C6 axial; C9 on C11 equatorial   0.92
3          C1-O2-C3-C4 -68°                                                              7.69
4          C1-O2-C3-C4 -162°                                                             8.07
5          C1-O2-C3-C4 69°; O2 on C3 equatorial; C7 on C6 axial; C9 on C11 equatorial    8.86

## CC(=O)NCNCC(C)(C)C

conformer  shape                                                                                       ΔE (kJ/mol)
1          C1-C2-N4-C5 177°; C2-N4-C5-N6 -65°; N4-C5-N6-C7 -57°; C5-N6-C7-C8 -173°; N6-C7-C8-C9 -59°   0.00
2          C1-C2-N4-C5 177°; C2-N4-C5-N6 -64°; N4-C5-N6-C7 -58°; C5-N6-C7-C8 -174°; N6-C7-C8-C9 62°    0.00
3          C1-C2-N4-C5 174°; C2-N4-C5-N6 -72°; N4-C5-N6-C7 179°; C5-N6-C7-C8 173°; N6-C7-C8-C9 176°    6.64
4          C1-C2-N4-C5 175°; C2-N4-C5-N6 -109°; N4-C5-N6-C7 79°; C5-N6-C7-C8 -164°; N6-C7-C8-C9 -177°  7.01
5          C1-C2-N4-C5 12°; C2-N4-C5-N6 68°; N4-C5-N6-C7 71°; C5-N6-C7-C8 -175°; N6-C7-C8-C9 -60°      15.59